**Vibrations of CO[C@](O)(C[N+](=O)[O-])N(C)C, C5H12N2O4 (calculated, gas phase, harmonic)**

Frequencies (harmonic, cm-1): 62, 80, 87, 98, 151, 167, 214, 235, 244, 274, 326, 362, 397, 425, 445, 523, 538, 577, 601, 680, 738, 810, 926, 946, 967, 1062, 1076, 1089, 1125, 1150, 1186, 1189, 1205, 1222, 1250, 1302, 1325, 1335, 1412, 1439, 1444, 1466, 1470, 1478, 1496, 1500, 1511, 1515, 1526, 1534, 1619, 2956, 2964, 3051, 3087, 3090, 3111, 3128, 3152, 3161, 3174, 3197, 3704
Zero-point energy: 5.181 eV
Entropy at 298.15 K (vibrations below 60 cm^-1 counted as 60): 452.8 J/(mol K)
Rotational constants (GHz): 1.616, 0.824, 0.769